## Conformers, calculated (isolated molecules, atoms numbered as in the SMILES, hydrogens last, ±0.1 kcal/mol)

### C1C[C@H]2CO[C@H]3CCNC[C@H]3[C@@H]2OCN1

conformer,shape,energy above the lowest (kcal/mol)
1,differs in other angles,0.00
2,differs in other angles,2.69
3,differs in other angles,4.82
4,differs in other angles,5.00
5,differs in other angles,5.73

### C1C[C@H]2CO[C@H]3CCNC[C@@H]3[C@@H]2OCN1

conformer,shape,energy above the lowest (kcal/mol)
1,differs in other angles,0.00
2,differs in other angles,4.06
3,differs in other angles,5.10
4,differs in other angles,7.42